Bond lengths and angles of CC(=O)N[C@@H]1CCCC[C@@H]2NCC[C@]21NO, computed (gas phase, atoms numbered as in the SMILES, hydrogens last):

| bond | length (Å) |
| --- | --- |
| C1-C2 | 1.510 |
| C2=O3 | 1.222 |
| C2-N4 | 1.357 |
| N4-C5 | 1.454 |
| C5-C6 | 1.533 |
| C6-C7 | 1.535 |
| C7-C8 | 1.529 |
| C8-C9 | 1.528 |
| C9-C10 | 1.514 |
| C10-N11 | 1.461 |
| N11-C12 | 1.471 |
| C12-C13 | 1.544 |
| C13-C14 | 1.543 |
| C14-N15 | 1.467 |
| N15-O16 | 1.450 |
| C14-C5 | 1.531 |
| C14-C10 | 1.537 |
| C1-H17 | 1.088 |
| C1-H18 | 1.086 |
| C1-H19 | 1.089 |
| N4-H20 | 1.005 |
| C5-H21 | 1.090 |
| C6-H22 | 1.092 |
| C6-H23 | 1.092 |
| C7-H24 | 1.091 |
| C7-H25 | 1.090 |
| C8-H26 | 1.091 |
| C8-H27 | 1.095 |
| C9-H28 | 1.094 |
| C9-H29 | 1.091 |
| C10-H30 | 1.103 |
| N11-H31 | 1.011 |
| C12-H32 | 1.089 |
| C12-H33 | 1.094 |
| C13-H34 | 1.087 |
| C13-H35 | 1.089 |
| N15-H36 | 1.017 |
| O16-H37 | 0.960 |

| angle | value (degrees) |
| --- | --- |
| C1-C2-O3 | 121.7 |
| C1-C2-N4 | 115.2 |
| O3-C2-N4 | 123.2 |
| C2-N4-C5 | 122.7 |
| N4-C5-C6 | 108.2 |
| N4-C5-C14 | 111.6 |
| C6-C5-C14 | 115.6 |
| C5-C6-C7 | 118.7 |
| C6-C7-C8 | 117.1 |
| C7-C8-C9 | 113.2 |
| C8-C9-C10 | 113.5 |
| C9-C10-N11 | 112.8 |
| C9-C10-C14 | 118.5 |
| N11-C10-C14 | 100.7 |